## Conformers, computed (isolated molecules, atoms numbered as in the SMILES, hydrogens last, from a machine-learned potential, ±0.4 kJ/mol)

### CC(=O)[C@@]12CCCC[C@@H]1SCO2

conformer: shape | ΔE (kJ/mol)
1: C1-C2-C4-C5 106°; C2 on C4 equatorial; O12 on C4 axial; S10 on C9 equatorial | 0.00
2: C1-C2-C4-C5 143°; C2 on C4 axial; O12 on C4 equatorial; S10 on C9 axial | 8.01
3: C1-C2-C4-C5 -67°; C2 on C4 equatorial; O12 on C4 axial; S10 on C9 equatorial | 10.96
4: C1-C2-C4-C5 88° | 15.31
5: C1-C2-C4-C5 86° | 16.02

### CC(=O)[C@@]12CCCC[C@H]1SCO2

1: C1-C2-C4-C5 106°; C2 on C4 axial; O12 on C4 equatorial; S10 on C9 equatorial | 0.00
2: C1-C2-C4-C5 118° | 20.68
3: C1-C2-C4-C5 -72° | 36.34

### CC(=O)[C@@]12CCCCCN[C@@H]1[C@H](CCO)CCC2

1: C1-C2-C4-C5 76°; C11-C12-C13-C14 91°; C12-C13-C14-O15 -59°; C13-C14-O15-H39 70°; C2 on C4 axial; C5 on C4 equatorial; N10 on C11 axial; C13 on C12 equatorial; hydrogen bond O15-H···O3 2.18 Å | 0.00
2: C1-C2-C4-C5 79°; C11-C12-C13-C14 166°; C12-C13-C14-O15 -56°; C13-C14-O15-H39 -57°; C2 on C4 axial; C5 on C4 equatorial; N10 on C11 axial; C13 on C12 equatorial | 6.99
3: C1-C2-C4-C5 -73°; C11-C12-C13-C14 50°; C12-C13-C14-O15 56°; C13-C14-O15-H39 173°; C2 on C4 axial; C5 on C4 equatorial; N10 on C11 axial; C13 on C12 equatorial | 12.20
4: C1-C2-C4-C5 80°; C11-C12-C13-C14 147°; C12-C13-C14-O15 63°; C13-C14-O15-H39 -180°; C2 on C4 axial; C5 on C4 equatorial; N10 on C11 axial; C13 on C12 equatorial | 14.09
5: C1-C2-C4-C5 67°; C11-C12-C13-C14 59°; C12-C13-C14-O15 171°; C13-C14-O15-H39 180°; C2 on C4 axial; C5 on C4 equatorial; N10 on C11 axial; C13 on C12 equatorial | 14.88

### CC(=O)[C@@]12CCCCCN[C@H]1[C@@H](CCO)CCC2

1: C1-C2-C4-C5 80°; C11-C12-C13-C14 -110°; C12-C13-C14-O15 63°; C13-C14-O15-H39 -9°; C2 on C4 axial; C5 on C4 equatorial; N10 on C11 equatorial; C13 on C12 axial; hydrogen bond N10-H···O3 2.02 Å; hydrogen bond O15-H···N10 1.91 Å | 0.00
2: C1-C2-C4-C5 64°; C11-C12-C13-C14 -73°; C12-C13-C14-O15 71°; C13-C14-O15-H39 31°; C2 on C4 axial; C5 on C4 equatorial; N10 on C11 equatorial; C13 on C12 axial; hydrogen bond N10-H···O15 1.94 Å; hydrogen bond O15-H···O3 1.91 Å | 7.69
3: C1-C2-C4-C5 80°; C11-C12-C13-C14 -158°; C12-C13-C14-O15 -178°; C13-C14-O15-H39 -54°; C2 on C4 axial; C5 on C4 equatorial; N10 on C11 equatorial; C13 on C12 axial; hydrogen bond N10-H···O3 2.07 Å | 10.16
4: C1-C2-C4-C5 80°; C11-C12-C13-C14 -160°; C12-C13-C14-O15 -75°; C13-C14-O15-H39 -175°; C2 on C4 axial; C5 on C4 equatorial; N10 on C11 equatorial; C13 on C12 axial; hydrogen bond N10-H···O3 2.12 Å | 10.20
5: C1-C2-C4-C5 81°; C11-C12-C13-C14 -67°; C12-C13-C14-O15 -170°; C13-C14-O15-H39 -73°; C2 on C4 axial; C5 on C4 equatorial; N10 on C11 equatorial; C13 on C12 axial; hydrogen bond N10-H···O3 2.16 Å | 12.99